# Calculated enthalpies of isomers (gas phase, 298.15 K)

## C13H19NO (±0.2 kcal/mol)

{"isomer": "NC[C@@H]1CC[C@H](Oc2ccccc2)CC1", "enthalpy_above_the_lowest_of_these_kcal_per_mol": 0.1}
{"isomer": "NC[C@@H]1CC[C@@H](Oc2ccccc2)CC1", "enthalpy_above_the_lowest_of_these_kcal_per_mol": 0.0}

## C11H20 (±0.2 kcal/mol)

{"isomer": "CC[C@H]1CCC[C@H](C2CC2)C1", "enthalpy_above_the_lowest_of_these_kcal_per_mol": 1.5}
{"isomer": "CC[C@H]1CCC[C@@H](C2CC2)C1", "enthalpy_above_the_lowest_of_these_kcal_per_mol": 0.0}

## C10H15FN2S (±0.2 kcal/mol)

{"isomer": "C#C[C@H]1CC[C@H]2CNC[C@@](N)(S)[C@]21F", "enthalpy_above_the_lowest_of_these_kcal_per_mol": 3.0}
{"isomer": "C#C[C@H]1CC[C@H]2CNC[C@](N)(S)[C@]21F", "enthalpy_above_the_lowest_of_these_kcal_per_mol": 1.0}
{"isomer": "C#C[C@H]1CC[C@@H]2CNC[C@](N)(S)[C@]21F", "enthalpy_above_the_lowest_of_these_kcal_per_mol": 0.8}
{"isomer": "C#C[C@H]1CC[C@H]2CNC[C@](N)(S)[C@@]21F", "enthalpy_above_the_lowest_of_these_kcal_per_mol": 0.0}

## C7H12O2S (±0.2 kcal/mol)

{"isomer": "C=C[C@H](OC)O/C=C/SC", "enthalpy_above_the_lowest_of_these_kcal_per_mol": 1.3}
{"isomer": "C=C[C@H](OC)O/C=C\\SC", "enthalpy_above_the_lowest_of_these_kcal_per_mol": 0.0}

## C11H14O3 (±0.6 kcal/mol)

{"isomer": "COc1ccc(COC[C@H]2CO2)cc1", "enthalpy_above_the_lowest_of_these_kcal_per_mol": 57.6}
{"isomer": "COC(=O)COCCc1ccccc1", "enthalpy_above_the_lowest_of_these_kcal_per_mol": 14.6}
{"isomer": "CC(=O)OCOCCc1ccccc1", "enthalpy_above_the_lowest_of_these_kcal_per_mol": 4.3}
{"isomer": "O=C(O)CCOCCc1ccccc1", "enthalpy_above_the_lowest_of_these_kcal_per_mol": 2.0}
{"isomer": "Cc1ccc(COCCC(=O)O)cc1", "enthalpy_above_the_lowest_of_these_kcal_per_mol": 0.0}

## C9H17FO (±0.2 kcal/mol)

{"isomer": "CC(C)[C@H]1C[C@@H](F)CC[C@H]1O", "enthalpy_above_the_lowest_of_these_kcal_per_mol": 0.2}
{"isomer": "CC(C)[C@H]1C[C@H](F)CC[C@@H]1O", "enthalpy_above_the_lowest_of_these_kcal_per_mol": 0.1}
{"isomer": "CC(C)[C@H]1C[C@@H](F)CC[C@@H]1O", "enthalpy_above_the_lowest_of_these_kcal_per_mol": 0.0}